## Calculated geometry and vibrations of CC(=O)[C@@H]1CC[C@H](CCl)CC1, C9H15ClO (isolated molecules, Å, at the energy minimum)

Frequencies (harmonic, cm-1): 30, 54, 83, 114, 171, 188, 216, 225, 298, 362, 370, 425, 446, 456, 556, 612, 658, 715, 790, 793, 829, 874, 899, 932, 962, 971, 983, 1016, 1055, 1082, 1115, 1126, 1135, 1151, 1191, 1222, 1248, 1258, 1304, 1314, 1330, 1346, 1370, 1372, 1382, 1389, 1397, 1400, 1419, 1476, 1479, 1483, 1486, 1494, 1500, 1509, 1766, 2983, 2994, 3017, 3024, 3045, 3050, 3062, 3067, 3071, 3078, 3102, 3117, 3122, 3137, 3160
Zero-point energy: 142.8 kcal/mol
Entropy at 298.15 K (vibrations below 60 cm^-1 counted as 60): 446.6 J/(mol K)
Rotational constants (GHz): 1.521, 0.583, 0.544

26
CC(=O)[C@@H]1CC[C@H](CCl)CC1
Cl 0.233 -2.917 0.981
H 2.127 1.099 0.641
H 0.874 -1.383 -2.027
H -0.152 1.801 -0.320
H 0.185 1.296 2.091
H -2.382 2.482 -1.260
H -3.802 2.226 -0.208
C 0.869 -0.548 -1.322
C -0.567 -0.207 -0.930
O -2.453 1.154 1.616
C 1.648 0.174 0.977
H -1.072 -1.087 -0.530
C -2.029 1.267 0.486
C -2.913 1.769 -0.630
H -1.109 0.103 -1.825
C 0.204 0.494 1.353
C 1.801 -0.858 -0.146
H -0.277 -0.365 1.817
H 2.518 -2.460 1.100
H 2.826 -0.760 -0.525
H 1.284 0.313 -1.854
C -0.599 0.904 0.128
H 2.015 -2.967 -0.520
C 1.783 -2.308 0.313
H -3.211 0.933 -1.262
H 2.201 -0.158 1.858